## Isomers, calculated (gas phase, 298.15 K, ±1.4 kJ/mol)

### C18H34N4OS

isomer: ΔH relative to the lowest isomer listed (kJ/mol)
CN(C)[C@@H]1CNCNC[C@@H](NC(=O)[C@@]23CCCC[C@H]2CSCC3)C1: 0.0
CN(C)[C@@H]1CNCNC[C@@H](NC(=O)[C@]23CCCC[C@H]2CSCC3)C1: 5.6
CN(C)[C@@H]1CNCNC[C@H](NC(=O)[C@@]23CCCC[C@@H]2CSCC3)C1: 17.0
CN(C)[C@@H]1CNCNC[C@@H](NC(=O)[C@@]23CCCC[C@@H]2CSCC3)C1: 24.1

### C15H19N3O2S2

C[C@@]1(CC(=O)c2ccccn2)C[C@H](/N=N/C2(O)CSC2)CS1: 0.0
C[C@@]1(CC(=O)c2ccccn2)C[C@@H](/N=N/C2(O)CSC2)CS1: 1.2